Conformers, computed (isolated molecules, atoms numbered as in the SMILES, hydrogens last, machine-learned potential, ±0.1 kcal/mol)

**N[C@@H](CCl)C(=O)NCC(=O)O**

conformer  shape                                                                                                                       energy above the lowest (kcal/mol)
1          H12-N1-C2-C3 45°; N1-C2-C3-Cl4 -63°; N1-C2-C5-O6 168°; C2-C5-N7-C8 -163°; C5-N7-C8-C9 74°                                   0.00
2          H12-N1-C2-C3 -37°; N1-C2-C3-Cl4 57°; N1-C2-C5-O6 -169°; C2-C5-N7-C8 173°; C5-N7-C8-C9 76°; hydrogen bond O11-H···O6 1.76 Å  0.04
3          H12-N1-C2-C3 -47°; N1-C2-C3-Cl4 -61°; N1-C2-C5-O6 -163°; C2-C5-N7-C8 177°; C5-N7-C8-C9 178°                                 0.33
4          H12-N1-C2-C3 162°; N1-C2-C3-Cl4 -65°; N1-C2-C5-O6 168°; C2-C5-N7-C8 -177°; C5-N7-C8-C9 173°                                 0.37
5          H12-N1-C2-C3 -49°; N1-C2-C3-Cl4 -61°; N1-C2-C5-O6 -155°; C2-C5-N7-C8 -174°; C5-N7-C8-C9 80°                                 1.77

**N[C@@H](CCl)C(=O)NCS**

conformer  shape                                                                                                                       energy above the lowest (kcal/mol)
1          H10-N1-C2-C3 -40°; N1-C2-C3-Cl4 56°; N1-C2-C5-O6 -173°; C2-C5-N7-C8 173°; C5-N7-C8-S9 -76°                                  0.00
2          H10-N1-C2-C3 44°; N1-C2-C3-Cl4 -64°; N1-C2-C5-O6 171°; C2-C5-N7-C8 -171°; C5-N7-C8-S9 74°                                   0.19
3          H10-N1-C2-C3 -46°; N1-C2-C3-Cl4 -61°; N1-C2-C5-O6 -165°; C2-C5-N7-C8 170°; C5-N7-C8-S9 -85°                                 1.75
4          H10-N1-C2-C3 161°; N1-C2-C3-Cl4 -64°; N1-C2-C5-O6 162°; C2-C5-N7-C8 175°; C5-N7-C8-S9 -90°; hydrogen bond N7-H···N1 2.16 Å  1.83